# Conformers (calculated, isolated molecules, atoms numbered as in the SMILES, hydrogens last, ±0.1 kcal/mol)

## C#CNS(=O)(=O)[C@H]1CC[C@]2(CC)OCOC[C@H]2C1

{"conformer": "1", "shape": "C2-N3-S4-O5 -56°; N3-S4-C7-C8 60°; C9-C10-C11-C12 -67°; S4 on C7 equatorial; C11 on C10 axial; O13 on C10 equatorial; C16 on C17 equatorial; C9 on C10 equatorial; C11 on C10 axial; C18 on C17 equatorial", "relative_energy_kcal_per_mol": 0.00}
{"conformer": "2", "shape": "C2-N3-S4-O5 -153°; N3-S4-C7-C8 -65°; C9-C10-C11-C12 -67°; S4 on C7 equatorial; C11 on C10 axial; O13 on C10 equatorial; C16 on C17 equatorial; C9 on C10 equatorial; C11 on C10 axial; C18 on C17 equatorial", "relative_energy_kcal_per_mol": 0.39}
{"conformer": "3", "shape": "C2-N3-S4-O5 176°; N3-S4-C7-C8 61°; C9-C10-C11-C12 -57°", "relative_energy_kcal_per_mol": 3.32}

## C#CNS(=O)(=O)[C@H]1CC[C@]2(CC)OCOC[C@@H]2C1

{"conformer": "1", "shape": "C2-N3-S4-O5 -55°; N3-S4-C7-C8 61°; C9-C10-C11-C12 178°; S4 on C7 equatorial; C11 on C10 axial; O13 on C10 equatorial; C16 on C17 axial; C9 on C10 axial; C11 on C10 equatorial; C18 on C17 equatorial", "relative_energy_kcal_per_mol": 0.00}
{"conformer": "2", "shape": "C2-N3-S4-O5 -38°; N3-S4-C7-C8 63°; C9-C10-C11-C12 -54°; S4 on C7 equatorial; C11 on C10 axial; O13 on C10 equatorial; C16 on C17 axial; C9 on C10 axial; C11 on C10 equatorial; C18 on C17 equatorial", "relative_energy_kcal_per_mol": 0.07}
{"conformer": "3", "shape": "C2-N3-S4-O5 -23°; N3-S4-C7-C8 -64°; C9-C10-C11-C12 -54°; S4 on C7 equatorial; C11 on C10 axial; O13 on C10 equatorial; C16 on C17 axial; C9 on C10 axial; C11 on C10 equatorial; C18 on C17 equatorial", "relative_energy_kcal_per_mol": 0.12}
{"conformer": "4", "shape": "C2-N3-S4-O5 -21°; N3-S4-C7-C8 175°; C9-C10-C11-C12 179°; S4 on C7 equatorial; C11 on C10 axial; O13 on C10 equatorial; C16 on C17 axial; C9 on C10 axial; C11 on C10 equatorial; C18 on C17 equatorial", "relative_energy_kcal_per_mol": 0.43}

## C#CNS(=O)(=O)[C@H]1CC[C@@]2(CC)OCOC[C@@H]2C1

{"conformer": "1", "shape": "C2-N3-S4-O5 -167°; N3-S4-C7-C8 67°; C9-C10-C11-C12 66°; S4 on C7 axial; C11 on C10 axial; O13 on C10 equatorial; C16 on C17 equatorial; C9 on C10 equatorial; C11 on C10 axial; C18 on C17 equatorial", "relative_energy_kcal_per_mol": 0.00}
{"conformer": "2", "shape": "C2-N3-S4-O5 -152°; N3-S4-C7-C8 176°; C9-C10-C11-C12 64°; S4 on C7 axial; C11 on C10 axial; O13 on C10 equatorial; C16 on C17 equatorial; C9 on C10 equatorial; C11 on C10 axial; C18 on C17 equatorial", "relative_energy_kcal_per_mol": 0.30}
{"conformer": "3", "shape": "C2-N3-S4-O5 -37°; N3-S4-C7-C8 65°; C9-C10-C11-C12 57°", "relative_energy_kcal_per_mol": 2.72}
{"conformer": "4", "shape": "C2-N3-S4-O5 -168°; N3-S4-C7-C8 63°; C9-C10-C11-C12 72°", "relative_energy_kcal_per_mol": 2.93}
{"conformer": "5", "shape": "C2-N3-S4-O5 -23°; N3-S4-C7-C8 -61°; C9-C10-C11-C12 72°", "relative_energy_kcal_per_mol": 3.07}